Computed tautomeric equilibria (gas phase, 298.15 K, machine-learned potential, ±2 kJ/mol):

tautomer A: tautomer B; ΔH (A to B) (kJ/mol); ΔG (A to B) (kJ/mol)
- N=c1[nH]cccc1-c1ccc(F)cc1: Nc1ncccc1-c1ccc(F)cc1; -58.4; -58.0
- CP(C)(=O)C=C(O)CCO: CP(C)(=O)CC(=O)CCO; -19.8; -19.4
- CP(C)(=O)CC(O)=CCO: CP(C)(=O)CC(=O)CCO; -48.2; -48.3
- NC(=O)C1C=NC(C2CC2)=N1: NC(=O)c1c[nH]c(C2CC2)n1; -73.2; -74.6
- N=C(O)c1c[nH]c(C2CC2)n1: NC(=O)c1c[nH]c(C2CC2)n1; -52.7; -55.0
- N=C(O)c1cnc(C2CC2)[nH]1: NC(=O)c1c[nH]c(C2CC2)n1; -58.7; -60.6
- NC(O)=C1C=NC(C2CC2)=N1: NC(=O)c1c[nH]c(C2CC2)n1; -87.2; -87.5
- COc1ccc(C=C(O)C(=O)CCCl)cc1: COc1ccc(CC(=O)C(=O)CCCl)cc1; 8.4; 8.6
- COc1ccc(C=C(O)C(O)=CCCl)cc1: COc1ccc(CC(=O)C(=O)CCCl)cc1; -52.8; -54.0
- COc1ccc(CC(=O)C(O)=CCCl)cc1: COc1ccc(CC(=O)C(=O)CCCl)cc1; -11.8; -11.9
- Cc1ncc(C(F)(F)F)[nH]1: Cc1nc(C(F)(F)F)c[nH]1; -10.5; -10.2
- C=C1NC=C(C(F)(F)F)N1: Cc1nc(C(F)(F)F)c[nH]1; -119.3; -120.7
- C=C(O)Nc1ccc([SiH3])cc1: CC(=O)Nc1ccc([SiH3])cc1; -100.1; -103.0
- C=C(O)OCN=C(O)OCCC: CCCOC(=O)NCOC(C)=O; -197.4; -203.4
- C=C(O)OCNC(=O)OCCC: CCCOC(=O)NCOC(C)=O; -117.1; -120.4
- CCCOC(O)=NCOC(C)=O: CCCOC(=O)NCOC(C)=O; -91.4; -94.8
- CC(C)(C)C1C=CC(C(=N)O)C=C1: CC(C)(C)C1C=CC(C(N)=O)C=C1; -47.7; -49.1
- CC(C)(C)C1C=CC(=C(N)O)C=C1: CC(C)(C)C1C=CC(C(N)=O)C=C1; -58.4; -57.4